**Tautomers (calculated, gas phase, 298.15 K, ±1.4 kJ/mol)**

| tautomer A | tautomer B | ΔH (A to B) (kJ/mol) | ΔG (A to B) (kJ/mol) | B at equilibrium (%) |
| --- | --- | --- | --- | --- |
| CC(CCF)=NO | CC(CCF)N=O | 74.8 | 72.2 | <1 |